A distorted molecule: calculated positions (Å) and forces (eV/Å, ±0.009); atoms in the order of the SMILES, hydrogens last

CC(=O)CCC#CCl

Energy above the relaxed shape: 1.836 eV

atom x y z Fx Fy Fz
C1 2.530 -0.661 -0.142 -0.042 -0.015 0.016
C2 1.418 0.303 0.183 0.044 -0.021 -0.022
O3 1.634 1.409 0.623 -0.016 0.031 0.017
C4 0.010 -0.188 -0.074 -0.044 -0.041 0.003
C5 -1.042 0.853 0.288 0.109 0.046 0.035
C6 -2.397 0.368 0.032 -0.030 0.009 0.001
C7 -3.502 -0.056 -0.188 -4.394 -1.649 -0.847
Cl8 -5.469 -0.785 -0.563 4.432 1.645 0.846
H9 2.480 -0.946 -1.192 0.005 0.000 -0.009
H10 2.413 -1.574 0.444 0.005 0.012 -0.006
H11 3.490 -0.204 0.074 0.005 0.005 0.001
H12 -0.072 -0.470 -1.126 0.002 -0.004 -0.017
H13 -0.146 -1.108 0.493 0.002 0.000 -0.002
H14 -0.940 1.124 1.339 -0.035 -0.008 -0.012
H15 -0.862 1.766 -0.278 -0.039 -0.010 -0.007